Bonds broken and formed (calculated, gas phase, 298.15 K, bond dissociation enthalpies in kcal/mol, machine-learned potential, ±0.6 kcal/mol):

CC(=O)NC(N)C(=O)OCCO + hydrogen fluoride, F -> CC(=O)F + NC(N)C(=O)OCCO; broken C-N in CC(=O)NC(N)C(=O)OCCO 99.5, F-H in hydrogen fluoride, F 136.3; formed C-F in CC(=O)F 121.7, N-H in NC(N)C(=O)OCCO 101.6; ΔH 235.8 - 223.3 = 12.5 kcal/mol